Isomers, computed (isolated molecules, 298.15 K)

C9H13NO3S (±0.6 kcal/mol)

isomer: ΔH relative to the lowest isomer listed (kcal/mol)
CS(=O)(=O)CNc1cccc(CO)c1: 12.9
O=S(=O)(CCO)NCc1ccccc1: 6.5
CS(=O)(=O)[C@H](O)Cc1ccc(N)cc1: 2.7
CS(=O)(=O)C[C@H](O)c1ccc(N)cc1: 1.8
CC(C)c1cccnc1OS(C)(=O)=O: 0.0

C12H12N6O2 (±0.3 kcal/mol)

NC(=O)c1c(/C=C\c2nnc(C=O)[nH]2)ccc(N)c1N: 0.8
NC(=O)c1c(/C=C/c2nnc(C=O)[nH]2)ccc(N)c1N: 0.0

C8H13O2P (±0.5 kcal/mol)

C#CCC(=O)C[C@H](O)P(C)C: 39.9
C#CC[C@H](O)C(=O)CP(C)C: 36.3
C#CCCOC(=O)CP(C)C: 27.8
CC(=O)OC1=C[C@H](P(C)C)C1: 21.0
CP(C)C1=C[C@H](CC(=O)O)C1: 13.1
CP(C)[C@H]1CC[C@@H](C=O)C1=O: 0.0

C10H12F2 (±0.5 kcal/mol)

C#C[C@H](C=C)C[C@H](C=C)C(F)F: 29.1
FC(F)/C=C/C=C/C=C/C1CC1: 14.1
C#CC[C@H]1C=CCC[C@@H]1C(F)F: 7.6
C=C(C)/C=C/C=C/C=C/C(F)F: 0.4
FC(F)[C@@H]1C=C[C@@H](C2CC2)C=C1: 0.0

C13H21N5O2S (±0.3 kcal/mol)

C[C@H]1Cc2nc(NCC[C@H](NO)[C@H]3OCCS3)ncc2N1: 1.6
C[C@H]1Cc2nc(NCC[C@@H](NO)[C@H]3OCCS3)ncc2N1: 1.4
C[C@H]1Cc2nc(NCC[C@H](NO)[C@@H]3OCCS3)ncc2N1: 1.2
C[C@H]1Cc2nc(NCC[C@@H](NO)[C@@H]3OCCS3)ncc2N1: 0.0

C14H27N5O3S2 (±0.3 kcal/mol)

C[C@H]1[C@H](S(N)(=O)=O)CNCCN1/C=N\[C@@H]1CS[C@H]2[C@@H]1CNC[C@H]2O: 13.2
C[C@H]1[C@H](S(N)(=O)=O)CNCCN1/C=N\[C@@H]1CS[C@H]2[C@@H]1CNC[C@@H]2O: 11.2
C[C@H]1[C@H](S(N)(=O)=O)CNCCN1/C=N/[C@H]1CS[C@@H]2[C@@H]1CNC[C@@H]2O: 3.3
C[C@H]1[C@H](S(N)(=O)=O)CNCCN1/C=N/[C@@H]1CS[C@H]2[C@H]1CNC[C@@H]2O: 0.0

C6H12O4SSi (±0.5 kcal/mol)

C=C[C@H](OC(=O)C[SiH3])S(C)(=O)=O: 13.1
C[Si](C)(C)C(=O)C(=O)S(C)(=O)=O: 0.0

C7H14FN (±0.19 kcal/mol)

CC(C)[C@H]1CNC[C@H]1F: 0.1
CC(C)[C@H]1CNC[C@@H]1F: 0.0